**Geometry, computed (isolated molecules, Å, at the energy minimum)**

18
C5H8ClNO3
H -0.951 -2.360 0.555
C -0.238 -0.843 -0.866
Cl -1.592 2.150 1.817
O -1.660 -0.976 -0.896
H -1.241 3.045 -0.342
H 0.851 2.064 0.100
H 0.219 -0.747 -1.844
C 1.756 -0.114 0.449
O 2.582 0.757 0.502
O 2.034 -1.411 0.654
H -0.237 -0.105 1.123
H -1.966 1.407 -0.389
H 2.978 -1.461 0.853
H -0.861 -2.925 -1.192
C -1.180 2.027 0.023
C 0.283 0.109 0.179
C -0.871 -2.101 -0.492
N 0.093 1.483 -0.235
SMILES: O=C(O)[C@@H](NCCl)[C@H]1CO1

24
C12H10FN
H 1.013 -0.963 2.214
C 0.492 -4.479 -0.686
H -0.279 -0.089 -1.769
H 0.256 3.885 -1.367
C 0.446 -3.082 -0.363
H 1.090 -3.374 1.663
H -1.839 0.978 0.116
F 1.963 1.784 -0.986
C 0.350 -0.363 0.266
H 0.803 1.268 1.545
H -1.127 3.783 0.996
C 0.741 -1.298 1.222
C -1.207 1.604 0.745
H -1.577 1.533 1.765
C 0.770 2.032 -0.436
H -2.134 3.267 -0.345
C 0.788 -2.652 0.918
C 0.250 1.098 0.616
C -1.214 3.047 0.194
H -0.193 -2.495 -2.327
C 0.005 3.087 -0.687
C 0.061 -2.155 -1.334
N 0.526 -5.607 -0.946
C 0.014 -0.808 -1.015
SMILES: N#Cc1ccc([C@@H]2CCC=C2F)cc1